Reaction thermochemistry (calculated, gas phase, 298.15 K, from a machine-learned potential, ±2 kJ/mol)

reaction                             type                               reaction enthalpy (kJ/mol)  Gibbs energy of reaction (kJ/mol)
NCC1CCCCC1O = NCC1CCCCC1=O + [H][H]  loss of hydrogen from the alcohol  69                          30
NCC1CCCCC1O + C = CC1CCCCC1O + CN    exchange of groups with methane    32                          21